**Reaction enthalpies from bond strengths, computed (gas phase, 298.15 K, bond dissociation enthalpies in kJ/mol, ±2 kJ/mol)**

O=CC1CCC(=O)C([N+](=O)[O-])C1 + CCl → C + O=CC1CCC(=O)C([N+](=O)[O-])C1Cl: ΔH -5 kJ/mol
  broken: H-C in O=CC1CCC(=O)C([N+](=O)[O-])C1 419, C-Cl in CCl 350
  formed: H-C in C 438, C-Cl in O=CC1CCC(=O)C([N+](=O)[O-])C1Cl 336

CC(=O)C1CCC(=O)C(C(F)(F)F)C1 + Cl → CC(=O)C1CCC(=O)C(C(F)(F)F)C1Cl + [H][H]: ΔH 74 kJ/mol
  broken: C-H in CC(=O)C1CCC(=O)C(C(F)(F)F)C1 414, Cl-H in Cl 431
  formed: C-Cl in CC(=O)C1CCC(=O)C(C(F)(F)F)C1Cl 336, H-H in [H][H] 435